**Enthalpies of isomers (calculated, isolated molecules, 298.15 K, machine-learned potential, ±1 kJ/mol)**

**C18H31N3O**

| isomer | enthalpy above the lowest of these (kJ/mol) |
| --- | --- |
| C#CCN(C)/C(=C\CCO)[C@@]1(NC2CCCCC2)CCCN1 | 17 |
| C#CCN(C)/C(=C/CCO)[C@@]1(NC2CCCCC2)CCCN1 | 0 |

**C13H22**

| isomer | enthalpy above the lowest of these (kJ/mol) |
| --- | --- |
| CC(C)(C)[C@@H]1C[C@H]1/C=C\C1CCC1 | 2 |
| CC(C)(C)[C@@H]1C[C@@H]1/C=C/C1CCC1 | 12 |
| CC(C)(C)[C@@H]1C[C@H]1/C=C/C1CCC1 | 0 |
| CC(C)(C)[C@@H]1C[C@@H]1/C=C\C1CCC1 | 13 |

**C9H20N2**

| isomer | enthalpy above the lowest of these (kJ/mol) |
| --- | --- |
| CN(C)[C@@H]1CCC[C@H]1N(C)C | 0 |
| CN(C)[C@@H]1CCC[C@@H]1N(C)C | 9 |

**C12H22S**

| isomer | enthalpy above the lowest of these (kJ/mol) |
| --- | --- |
| CS[C@@H]1C[C@@H](CCC2CC2)C[C@@H]1C | 5 |
| CS[C@@H]1C[C@@H](CCC2CC2)C[C@H]1C | 0 |
| CS[C@@H]1C[C@H](CCC2CC2)C[C@@H]1C | 5 |
| CS[C@@H]1C[C@H](CCC2CC2)C[C@H]1C | 1 |